Computed positions (Å), relaxed molecules. Atoms in the order of the SMILES, hydrogens last

**CC(C)[C@@H]1O[C@H]1c1ccc(Cl)cc1**

Positions:
C1 2.832 -0.828 2.124
C2 1.326 -0.891 1.904
C3 0.842 -2.329 1.765
C4 0.949 -0.109 0.679
O5 0.969 1.316 0.793
C6 -0.293 0.668 0.599
C7 -0.988 0.920 -0.685
C8 -2.350 0.650 -0.798
C9 -3.018 0.847 -2.001
C10 -2.309 1.330 -3.093
Cl11 -3.132 1.589 -4.594
C12 -0.954 1.618 -2.998
C13 -0.297 1.411 -1.792
H14 3.170 0.203 2.216
H15 3.359 -1.287 1.286
H16 3.114 -1.365 3.029
H17 0.824 -0.420 2.752
H18 1.082 -2.904 2.659
H19 -0.236 -2.375 1.610
H20 1.326 -2.817 0.917
H21 1.359 -0.474 -0.262
H22 -0.928 0.669 1.479
H23 -2.899 0.284 0.060
H24 -4.073 0.638 -2.093
H25 -0.426 2.005 -3.858
H26 0.752 1.649 -1.695

Angles: C1–C2–C3 111°, C1–C2–C4 110°, C3–C2–C4 110°, C2–C4–O5 117°, C2–C4–C6 122°, O5–C4–C6 59°, C4–O5–C6 62°, C4–C6–O5 59°, C4–C6–C7 122°, O5–C6–C7 117°, C6–C7–C8 120°, C6–C7–C13 121°, C8–C7–C13 119°, C7–C8–C9 121°, C8–C9–C10 119°, C9–C10–Cl11 119°, C9–C10–C12 121°, Cl11–C10–C12 119°, C10–C12–C13 119°, C7–C13–C12 120°

**COC(=S)CB(O)O**

Positions:
C1 0.054 -1.410 2.058
O2 0.386 -0.526 0.983
C3 -0.438 0.511 0.742
S4 -1.805 0.811 1.574
C5 0.075 1.314 -0.406
B6 0.153 0.508 -1.775
O7 -0.088 1.194 -2.921
O8 0.479 -0.810 -1.842
H9 0.851 -2.145 2.077
H10 -0.910 -1.880 1.875
H11 0.007 -0.858 2.993
H12 -0.525 2.209 -0.523
H13 1.101 1.618 -0.169
H14 0.016 0.637 -3.696
H15 0.643 -1.173 -0.967

Angles: C1–O2–C3 118°, O2–C3–S4 124°, O2–C3–C5 110°, S4–C3–C5 126°, C3–C5–B6 114°, C5–B6–O7 118°, C5–B6–O8 123°, O7–B6–O8 119°